Calculated positions (Å), relaxed molecules. Atoms in the order of the SMILES, hydrogens last

28
C11H15NSi
N 0.905 1.538 4.255
C 1.127 1.109 2.945
C 0.287 0.165 2.351
C 0.467 -0.209 1.027
C 1.487 0.344 0.248
C 1.711 -0.035 -1.155
C 0.775 -0.296 -2.080
C -0.683 -0.180 -1.908
C -1.556 -0.124 -3.124
C -1.564 -1.374 -2.277
Si -3.011 -1.756 -1.196
C 2.340 1.265 0.862
C 2.163 1.651 2.182
H 0.417 0.872 4.830
H 1.728 1.886 4.719
H -0.509 -0.283 2.933
H -0.177 -0.967 0.603
H 2.749 -0.090 -1.465
H 1.109 -0.596 -3.068
H -1.010 0.405 -1.059
H -1.067 -0.179 -4.087
H -2.422 0.523 -3.091
H -1.014 -2.209 -2.695
H -3.601 -0.471 -0.763
H -4.040 -2.544 -1.905
H -2.591 -2.515 0.002
H 3.153 1.695 0.291
H 2.830 2.377 2.627

Bonds of each atom but hydrogen, with their lengths:
N1: C2 1.396, H14 1.006, H15 1.007
C2: N1 1.396, C3 1.396, C13 1.396
C3: C2 1.396, C4 1.388, H16 1.083
C4: C3 1.388, C5 1.398, H17 1.081
C5: C4 1.398, C6 1.470, C12 1.397
C6: C5 1.470, C7 1.342, H18 1.085
C7: C6 1.342, C8 1.473, H19 1.085
C8: C7 1.473, C9 1.498, C10 1.529, H20 1.082
C9: C8 1.498, C10 1.510, H21 1.081, H22 1.082
C10: C8 1.529, C9 1.510, Si11 1.846, H23 1.084
Si11: C10 1.846, H24 1.479, H25 1.477, H26 1.479
C12: C5 1.397, C13 1.387, H27 1.083
C13: C2 1.396, C12 1.387, H28 1.082

Double bond: C6=C7
Aromatic bonds: C2:C3, C2:C13, C3:C4, C4:C5, C5:C12, C12:C13

SMILES: Nc1ccc(/C=C\[C@H]2C[C@@H]2[SiH3])cc1

22
C8H13N
C -2.333 2.534 -0.769
C -2.053 1.375 -0.585
C -1.741 -0.016 -0.352
N -2.281 -0.960 -1.028
C -0.754 -0.342 0.735
C 0.724 -0.344 0.292
C 1.131 1.009 -0.289
C 0.962 -1.439 -0.743
C 1.567 -0.630 1.532
H -2.580 3.553 -0.941
H -2.914 -0.574 -1.726
H -0.874 0.377 1.549
H -1.006 -1.334 1.109
H 2.198 1.008 -0.516
H 0.593 1.229 -1.211
H 0.934 1.818 0.416
H 0.368 -1.277 -1.642
H 0.697 -2.418 -0.342
H 2.015 -1.459 -1.028
H 2.626 -0.666 1.273
H 1.295 -1.590 1.975
H 1.429 0.145 2.287

Bonds of each atom but hydrogen, with their lengths:
C1: C2 1.206, H10 1.063
C2: C1 1.206, C3 1.444
C3: C2 1.444, N4 1.281, C5 1.504
N4: C3 1.281, H11 1.018
C5: C3 1.504, C6 1.543, H12 1.093, H13 1.090
C6: C5 1.543, C7 1.528, C8 1.525, C9 1.526
C7: C6 1.528, H14 1.091, H15 1.090, H16 1.091
C8: C6 1.525, H17 1.090, H18 1.091, H19 1.091
C9: C6 1.526, H20 1.091, H21 1.092, H22 1.091

Double bond: C3=N4
Triple bond: C1#C2

SMILES: C#CC(=N)CC(C)(C)C

21
C7H12ClN
N -2.783 -1.563 -0.564
C -2.521 -0.648 0.533
C -1.314 0.246 0.427
C -0.466 0.279 -0.601
C 0.738 1.136 -0.698
C 1.414 1.705 0.515
C 2.088 0.608 -0.269
C 2.186 -0.742 0.357
Cl 2.217 -2.031 -0.893
H -2.913 -1.051 -1.427
H -1.990 -2.176 -0.708
H -3.406 -0.024 0.672
H -2.437 -1.237 1.449
H -1.148 0.908 1.272
H -0.639 -0.377 -1.448
H 0.777 1.754 -1.587
H 1.016 1.437 1.483
H 1.825 2.700 0.454
H 2.930 0.886 -0.888
H 3.098 -0.858 0.935
H 1.325 -0.949 0.986

Bonds of each atom but hydrogen, with their lengths:
N1: C2 1.452, H10 1.012, H11 1.013
C2: N1 1.452, C3 1.506, H12 1.092, H13 1.092
C3: C2 1.506, C4 1.333, H14 1.086
C4: C3 1.333, C5 1.481, H15 1.085
C5: C4 1.481, C6 1.501, C7 1.512, H16 1.083
C6: C5 1.501, C7 1.507, H17 1.080, H18 1.078
C7: C5 1.512, C6 1.507, C8 1.491, H19 1.081
C8: C7 1.491, Cl9 1.796, H20 1.086, H21 1.086
Cl9: C8 1.796

Double bond: C3=C4

SMILES: NC/C=C/[C@H]1C[C@H]1CCl